## Conformers (computed, gas phase, atoms numbered as in the SMILES, hydrogens last, from a machine-learned potential, ±0.1 kcal/mol)

### FC(F)[C@]1(Cl)CSCO[C@@H]1/N=C\c1csnn1

{"conformer": "1", "shape": "F1-C2-C4-Cl5 58°; O9-C10-N11-C12 76°; N11-C12-C13-C14 -19°; C2 on C4 equatorial; Cl5 on C4 axial; N11 on C10 axial", "relative_energy_kcal_per_mol": 0.00}
{"conformer": "2", "shape": "F1-C2-C4-Cl5 165°; O9-C10-N11-C12 82°; N11-C12-C13-C14 -25°; C2 on C4 equatorial; Cl5 on C4 axial; N11 on C10 axial", "relative_energy_kcal_per_mol": 2.05}
{"conformer": "3", "shape": "F1-C2-C4-Cl5 177°; O9-C10-N11-C12 82°; N11-C12-C13-C14 -27°; C2 on C4 equatorial; Cl5 on C4 axial; N11 on C10 axial", "relative_energy_kcal_per_mol": 3.28}
{"conformer": "4", "shape": "F1-C2-C4-Cl5 -75°; O9-C10-N11-C12 123°; N11-C12-C13-C14 166°; C2 on C4 equatorial; Cl5 on C4 axial; N11 on C10 axial", "relative_energy_kcal_per_mol": 4.01}
{"conformer": "5", "shape": "F1-C2-C4-Cl5 69°; O9-C10-N11-C12 60°; N11-C12-C13-C14 -168°", "relative_energy_kcal_per_mol": 4.52}

### FC(F)[C@]1(F)CC[C@H]2SCN[C@]21OC(F)(F)F

{"conformer": "1", "shape": "F1-C2-C4-F5 60°; N11-C12-O13-C14 -35°; C12-O13-C14-F15 -43°", "relative_energy_kcal_per_mol": 0.00}
{"conformer": "2", "shape": "F1-C2-C4-F5 174°; N11-C12-O13-C14 26°; C12-O13-C14-F15 167°", "relative_energy_kcal_per_mol": 0.97}
{"conformer": "3", "shape": "F1-C2-C4-F5 62°; N11-C12-O13-C14 -29°; C12-O13-C14-F15 78°", "relative_energy_kcal_per_mol": 1.55}
{"conformer": "4", "shape": "F1-C2-C4-F5 66°; N11-C12-O13-C14 -66°; C12-O13-C14-F15 177°", "relative_energy_kcal_per_mol": 1.60}
{"conformer": "5", "shape": "F1-C2-C4-F5 -76°; N11-C12-O13-C14 -33°; C12-O13-C14-F15 78°", "relative_energy_kcal_per_mol": 1.97}

### FC(F)[C@]1(F)CC[C@H]2SCN[C@@]21OC(F)(F)F

{"conformer": "1", "shape": "F1-C2-C4-F5 61°; N11-C12-O13-C14 -28°; C12-O13-C14-F15 -166°", "relative_energy_kcal_per_mol": 0.00}
{"conformer": "2", "shape": "F1-C2-C4-F5 68°; N11-C12-O13-C14 -33°; C12-O13-C14-F15 -41°", "relative_energy_kcal_per_mol": 1.44}
{"conformer": "3", "shape": "F1-C2-C4-F5 176°; N11-C12-O13-C14 -29°; C12-O13-C14-F15 76°", "relative_energy_kcal_per_mol": 2.91}
{"conformer": "4", "shape": "F1-C2-C4-F5 62°; N11-C12-O13-C14 53°; C12-O13-C14-F15 -41°", "relative_energy_kcal_per_mol": 4.34}
{"conformer": "5", "shape": "F1-C2-C4-F5 -58°; N11-C12-O13-C14 -28°; C12-O13-C14-F15 -167°", "relative_energy_kcal_per_mol": 4.36}

### FC(F)[C@]1(F)Cc2c(Cl)ncnc21

{"conformer": "1", "shape": "F1-C2-C4-F5 65°", "relative_energy_kcal_per_mol": 0.00}
{"conformer": "2", "shape": "F1-C2-C4-F5 176°", "relative_energy_kcal_per_mol": 1.21}
{"conformer": "3", "shape": "F1-C2-C4-F5 -57°", "relative_energy_kcal_per_mol": 2.07}

### FC(F)[C@]1(F)N[C@H](OC(F)(F)F)[C@@H](C(F)(F)F)O1

{"conformer": "1", "shape": "F1-C2-C4-F5 67°; N6-C7-O8-C9 86°; C7-O8-C9-F10 -176°; C7-C13-C14-F15 176°", "relative_energy_kcal_per_mol": 0.00}
{"conformer": "2", "shape": "F1-C2-C4-F5 -178°; N6-C7-O8-C9 88°; C7-O8-C9-F10 65°; C7-C13-C14-F15 -65°", "relative_energy_kcal_per_mol": 0.33}
{"conformer": "3", "shape": "F1-C2-C4-F5 -179°; N6-C7-O8-C9 152°; C7-O8-C9-F10 59°; C7-C13-C14-F15 51°", "relative_energy_kcal_per_mol": 1.20}
{"conformer": "4", "shape": "F1-C2-C4-F5 -61°; N6-C7-O8-C9 87°; C7-O8-C9-F10 -56°; C7-C13-C14-F15 53°", "relative_energy_kcal_per_mol": 1.85}
{"conformer": "5", "shape": "F1-C2-C4-F5 -177°; N6-C7-O8-C9 -78°; C7-O8-C9-F10 -88°; C7-C13-C14-F15 54°", "relative_energy_kcal_per_mol": 4.05}

### FC(F)[C@]1(F)N[C@@H](OC(F)(F)F)[C@H](C(F)(F)F)O1

{"conformer": "1", "shape": "F1-C2-C4-F5 66°; N6-C7-O8-C9 -151°; C7-O8-C9-F10 -178°; C7-C13-C14-F15 -175°", "relative_energy_kcal_per_mol": 0.00}
{"conformer": "2", "shape": "F1-C2-C4-F5 65°; N6-C7-O8-C9 -151°; C7-O8-C9-F10 63°; C7-C13-C14-F15 -177°", "relative_energy_kcal_per_mol": 0.31}
{"conformer": "3", "shape": "F1-C2-C4-F5 -176°; N6-C7-O8-C9 -89°; C7-O8-C9-F10 55°; C7-C13-C14-F15 -177°", "relative_energy_kcal_per_mol": 1.00}
{"conformer": "4", "shape": "F1-C2-C4-F5 172°; N6-C7-O8-C9 -151°; C7-O8-C9-F10 -58°; C7-C13-C14-F15 -52°", "relative_energy_kcal_per_mol": 3.85}